# Geometry (computed, isolated molecules, Å, at the energy minimum)

## CS[C@@H]1CCS[C@H]1[N+](=O)[O-], C5H9NO2S2

Rotational constants (GHz): 1.212, 0.945, 0.622

19
C5H9NO2S2
C 1.52 2.20 0.56
S -0.19 2.05 0.03
C -0.24 0.30 -0.36
C -1.55 -0.06 -1.06
C -1.62 -1.58 -1.05
S -1.20 -2.03 0.66
C -0.11 -0.61 0.87
N 1.32 -1.10 1.01
O 1.90 -1.49 0.02
O 1.79 -1.07 2.14
H 1.71 3.25 0.72
H 2.19 1.83 -0.22
H 1.70 1.66 1.49
H 0.58 0.06 -1.03
H -2.40 0.35 -0.51
H -1.57 0.34 -2.07
H -0.91 -2.02 -1.74
H -2.62 -1.96 -1.26
H -0.32 -0.11 1.81

## NC(=O)[C@@H](N)C(=O)NCS, C4H9N3O2S

Rotational constants (GHz): 2.600, 0.561, 0.501

19
C4H9N3O2S
N -1.72 -0.41 -2.09
C -2.03 -0.26 -0.78
O -3.02 -0.73 -0.25
C -1.05 0.61 0.03
N -1.41 0.59 1.43
C 0.39 0.14 -0.21
O 0.91 0.19 -1.33
N 1.02 -0.32 0.87
C 2.40 -0.71 0.81
S 3.57 0.68 0.76
H -2.28 -1.04 -2.62
H -0.79 -0.17 -2.39
H -1.09 1.61 -0.41
H -1.60 1.53 1.76
H -2.27 0.06 1.51
H 0.52 -0.21 1.75
H 2.56 -1.33 -0.07
H 2.65 -1.28 1.70
H 3.24 1.05 -0.48

## COCC=C=CCCO, C7H12O2

Rotational constants (GHz): 2.340, 1.099, 0.853

21
C7H12O2
C 0.92 1.82 2.11
O 0.78 1.01 0.97
C 1.83 0.08 0.86
C 1.61 -0.79 -0.35
C 0.70 -0.53 -1.25
C -0.27 -0.24 -2.08
C -1.70 -0.67 -1.88
C -2.00 -1.09 -0.45
O -1.93 -0.02 0.46
H 0.93 1.22 3.02
H 1.85 2.40 2.06
H 0.07 2.50 2.13
H 1.87 -0.55 1.75
H 2.80 0.60 0.78
H 2.22 -1.68 -0.43
H -0.04 0.36 -2.95
H -2.35 0.16 -2.15
H -1.93 -1.49 -2.56
H -1.34 -1.91 -0.16
H -3.03 -1.46 -0.40
H -1.01 0.28 0.52